Proton affinities of COC(C)=NCF, computed (isolated molecules, 298.15 K, ±1.8 kJ/mol):

ion formed: atom; proton affinity (kJ/mol)
- COC(C)=[NH+]CF: N; 927
- C[OH+]C(C)=NCF: O; 767